# Computed geometry (isolated molecules, Å, at the energy minimum)

28
C12H14O2
H 3.9208 0.2133 -1.6931
C 1.4616 -0.8657 -0.4723
O -2.4010 2.5910 -0.5225
C -0.7610 0.1689 -0.3087
H 2.3652 -2.4148 0.6676
C -2.3751 -0.4919 1.3365
H -1.7550 -2.0608 2.6675
H 1.6137 -0.1787 -1.2975
C 2.4556 -1.7064 -0.1456
H 0.4650 -2.3098 1.6523
H -3.3415 0.9986 -1.2851
H 3.2767 -0.9957 -2.7988
H -2.9656 3.3642 1.3141
C 0.1527 -0.7669 0.1758
O 4.6040 -2.5486 -0.4800
H -0.4840 0.8080 -1.1387
H -1.6762 4.2140 0.4333
C -2.9890 1.3261 -0.3076
H -3.3496 -0.3818 1.7946
H -1.3262 2.6780 1.2560
H 5.0055 -1.0112 -2.3879
C -2.0753 3.2376 0.6903
C -1.4757 -1.4380 1.8295
C 4.0064 -0.8266 -2.0073
H -3.8577 1.4165 0.3553
C -2.0255 0.3131 0.2603
C 3.7541 -1.7567 -0.8458
C -0.2230 -1.5760 1.2576
SMILES: COCc1cccc(/C=C/C(C)=O)c1

26
C11H11F3O
C -3.1960 0.3126 1.0262
H 1.1304 -3.6226 0.8224
C -0.0659 -2.0200 1.5998
C 1.0552 -0.4657 -0.4302
F 1.0858 2.5626 -3.9905
H -1.9666 -0.8337 2.9534
C 1.4130 -1.8088 -0.2847
H 2.1234 -2.2463 -0.9735
C -0.4208 -0.6774 1.4814
H -2.7250 -0.1927 0.1795
O -2.2373 0.9073 1.8764
C 1.9627 2.2481 -3.0250
H -0.8263 0.4888 3.2312
H -3.8347 1.1101 0.6593
C 1.6567 0.3055 -1.5225
C 1.2961 1.5319 -1.9041
H -3.8039 -0.4128 1.5754
H 2.4571 -0.1845 -2.0628
F 2.5016 3.4041 -2.6096
H -0.5116 -2.6238 2.3799
H -0.1458 1.1299 0.3930
H 0.4971 2.0884 -1.4358
F 2.9398 1.5384 -3.5946
C 0.8549 -2.5823 0.7243
C -1.3817 -0.0473 2.4619
C 0.1419 0.0900 0.4694
SMILES: COCc1cccc(/C=C/C(F)(F)F)c1

27
C11H13NO2
H 0.9903 0.7036 -0.8886
H -2.8089 1.8715 0.7032
C -0.6078 -0.6859 -1.1953
H -3.8009 -0.2277 -0.1425
H -2.3901 -1.8703 -1.3457
H 1.0364 -3.9005 0.3160
C -2.1920 1.1544 0.1773
C 0.2401 -1.6860 -1.9395
C 1.9525 1.7275 1.3507
H -0.8682 3.5509 0.4274
H 1.9932 -2.4931 -0.2031
C -0.0570 0.4921 -0.7088
O 3.1097 1.8375 0.9894
C -1.9618 -0.9477 -0.9771
H 0.4551 -2.2563 0.6580
C -0.2522 2.6640 0.5249
O 0.2925 -2.9448 -1.2964
C 0.9804 -2.8857 -0.0661
H 2.1235 -0.1207 2.1693
N 1.5051 0.6643 2.0707
C -2.7499 -0.0290 -0.2978
H 0.5220 0.5281 2.2144
H 1.2521 -1.2855 -2.0688
C -0.8343 1.4191 -0.0048
H -0.1808 -1.8817 -2.9245
C 0.9530 2.8074 1.0910
H 1.2982 3.7945 1.3671
SMILES: COCc1cccc(/C=C\C(N)=O)c1

27
C12H13NO
C 0.4611 3.1731 -0.0276
H -1.1537 -2.6339 1.7016
H 1.6269 -4.1204 -1.1233
C 1.1753 -3.1331 -1.1214
H -0.5617 -1.1851 3.6228
C 0.0897 0.4446 2.3923
C -0.7661 -1.6376 1.5368
C -0.4277 -0.8268 2.6119
C -0.1623 2.6350 -2.3534
C -0.5792 -1.1843 0.2311
C 0.2619 0.9275 1.0935
H -1.3539 2.2357 -0.6980
O -0.2072 -3.3113 -0.8930
H 1.6372 -2.5262 -0.3388
C -0.6557 3.0054 -1.0241
H -0.7144 -1.5630 -1.8723
H -1.2084 3.9398 -1.1214
H 0.1330 0.4117 -0.9951
H 0.9842 4.1196 -0.0589
H 1.3506 -2.6527 -2.0890
H -1.9666 -2.3582 -0.9037
C -0.9120 -2.0872 -0.9301
C 0.8185 2.2753 0.8976
N 0.2433 2.3218 -3.3900
H 0.3588 1.0722 3.2318
C -0.0608 0.0883 0.0202
H 1.5893 2.5700 1.6005
SMILES: COCc1cccc(/C=C\CC#N)c1